Effects of one substituent (computed, gas phase, 298.15 K, from a machine-learned potential, ±2 kJ/mol):

**Bond dissociation enthalpy**

| substituent | molecule | product | bond dissociation enthalpy (kJ/mol) |
| --- | --- | --- | --- |
| acetoxy | CC(=O)OCC(O)CC(C)(C)C | CC(=O)OC[CH]O + [CH2]C(C)(C)C | 341.4 |
| dimethoxyphosphoryloxy | COP(=O)(OC)OCC(O)CC(C)(C)C | COP(=O)(OC)OC[CH]O + [CH2]C(C)(C)C | 342.1 |
| methylsulfonyloxy | CC(C)(C)CC(O)COS(C)(=O)=O | [CH2]C(C)(C)C + CS(=O)(=O)OC[CH]O | 344.7 |
| bromo | CC(C)(C)CC(O)CBr | [CH2]C(C)(C)C + O[CH]CBr | 345.3 |
| acetamido | CC(=O)NCC(O)CC(C)(C)C | CC(=O)NC[CH]O + [CH2]C(C)(C)C | 346.1 |
| methylsulfonyl | CC(C)(C)CC(O)CS(C)(=O)=O | [CH2]C(C)(C)C + CS(=O)(=O)C[CH]O | 347.8 |
| tert-butyl | CC(C)(C)CC(O)CC(C)(C)C | [CH2]C(C)(C)C + CC(C)(C)C[CH]O | 348.6 |
| phosphonooxy | CC(C)(C)CC(O)COP(=O)(O)O | [CH2]C(C)(C)C + O=P(O)(O)OC[CH]O | 348.8 |
| aminomethyl | CC(C)(C)CC(O)CCN | [CH2]C(C)(C)C + NCC[CH]O | 349.9 |
| hydroxymethyl | CC(C)(C)CC(O)CCO | [CH2]C(C)(C)C + O[CH]CCO | 351.4 |
| methylthio | CSCC(O)CC(C)(C)C | CSC[CH]O + [CH2]C(C)(C)C | 352.8 |
| phosphono | CC(C)(C)CC(O)CP(=O)(O)O | [CH2]C(C)(C)C + O=P(O)(O)C[CH]O | 353.3 |
| dimethylamino | CN(C)CC(O)CC(C)(C)C | CN(C)C[CH]O + [CH2]C(C)(C)C | 353.5 |
| H | CC(O)CC(C)(C)C | C[CH]O + [CH2]C(C)(C)C | 353.7 |
| dimethoxyphosphoryl | COP(=O)(CC(O)CC(C)(C)C)OC | COP(=O)(C[CH]O)OC + [CH2]C(C)(C)C | 353.8 |
| amino | CC(C)(C)CC(O)CN | [CH2]C(C)(C)C + NC[CH]O | 354.0 |
| nitro | CC(C)(C)CC(O)C[N+](=O)[O-] | [CH2]C(C)(C)C + O=[N+]([O-])C[CH]O | 354.7 |
| carbamoyl | CC(C)(C)CC(O)CC(N)=O | [CH2]C(C)(C)C + NC(=O)C[CH]O | 354.7 |
| isopropyl | CC(C)CC(O)CC(C)(C)C | CC(C)C[CH]O + [CH2]C(C)(C)C | 354.8 |
| mercapto | CC(C)(C)CC(O)CS | [CH2]C(C)(C)C + O[CH]CS | 355.1 |
| hydroxy | CC(C)(C)CC(O)CO | [CH2]C(C)(C)C + O[CH]CO | 355.2 |
| chloro | CC(C)(C)CC(O)CCl | [CH2]C(C)(C)C + O[CH]CCl | 355.2 |
| ethyl | CCCC(O)CC(C)(C)C | CCC[CH]O + [CH2]C(C)(C)C | 355.3 |
| methyl | CCC(O)CC(C)(C)C | CC[CH]O + [CH2]C(C)(C)C | 355.9 |
| acetyl | CC(=O)CC(O)CC(C)(C)C | CC(=O)C[CH]O + [CH2]C(C)(C)C | 356.2 |
| cyclopropyl | CC(C)(C)CC(O)CC1CC1 | [CH2]C(C)(C)C + O[CH]CC1CC1 | 356.2 |
| methoxycarbonyl | COC(=O)CC(O)CC(C)(C)C | COC(=O)C[CH]O + [CH2]C(C)(C)C | 356.8 |
| benzyl | CC(C)(C)CC(O)CCc1ccccc1 | [CH2]C(C)(C)C + O[CH]CCc1ccccc1 | 356.9 |
| formyl | CC(C)(C)CC(O)CC=O | [CH2]C(C)(C)C + O=CC[CH]O | 357.1 |
| trifluoromethyl | CC(C)(C)CC(O)CC(F)(F)F | [CH2]C(C)(C)C + O[CH]CC(F)(F)F | 357.1 |
| vinyl | C=CCC(O)CC(C)(C)C | C=CC[CH]O + [CH2]C(C)(C)C | 357.4 |
| diazomethyl | CC(C)(C)CC(O)CC=[N+]=[N-] | [CH2]C(C)(C)C + [N-]=[N+]=CC[CH]O | 358.0 |
| carboxy | CC(C)(C)CC(O)CC(=O)O | [CH2]C(C)(C)C + O=C(O)C[CH]O | 358.2 |
| azidocarbonyl | CC(C)(C)CC(O)CC(=O)N=[N+]=[N-] | [CH2]C(C)(C)C + [N-]=[N+]=NC(=O)C[CH]O | 358.4 |
| methoxy | COCC(O)CC(C)(C)C | COC[CH]O + [CH2]C(C)(C)C | 358.6 |
| fluoro | CC(C)(C)CC(O)CF | [CH2]C(C)(C)C + O[CH]CF | 358.9 |
| nitrosooxy | CC(C)(C)CC(O)CON=O | [CH2]C(C)(C)C + O=NOC[CH]O | 359.2 |
| phenyl | CC(C)(C)CC(O)Cc1ccccc1 | [CH2]C(C)(C)C + O[CH]Cc1ccccc1 | 360.0 |
| ethynyl | C#CCC(O)CC(C)(C)C | C#CC[CH]O + [CH2]C(C)(C)C | 361.8 |
| cyano | CC(C)(C)CC(O)CC#N | [CH2]C(C)(C)C + N#CC[CH]O | 364.5 |

| substituent | molecule | product | bond dissociation enthalpy (kJ/mol) |
| --- | --- | --- | --- |
| phenyl | CS(=O)(=O)c1ccc(-c2ccccc2)o1 | CS(=O)(=O)c1c[c]c(-c2ccccc2)o1 + [H] | 502.0 |
| tert-butyl | CC(C)(C)c1ccc(S(C)(=O)=O)o1 | CC(C)(C)c1[c]cc(S(C)(=O)=O)o1 + [H] | 502.0 |
| isopropyl | CC(C)c1ccc(S(C)(=O)=O)o1 | CC(C)c1[c]cc(S(C)(=O)=O)o1 + [H] | 502.4 |
| ethyl | CCc1ccc(S(C)(=O)=O)o1 | CCc1[c]cc(S(C)(=O)=O)o1 + [H] | 502.9 |
| aminomethyl | CS(=O)(=O)c1ccc(CN)o1 | CS(=O)(=O)c1c[c]c(CN)o1 + [H] | 503.0 |
| methyl | Cc1ccc(S(C)(=O)=O)o1 | Cc1[c]cc(S(C)(=O)=O)o1 + [H] | 503.1 |
| vinyl | C=Cc1ccc(S(C)(=O)=O)o1 | C=Cc1[c]cc(S(C)(=O)=O)o1 + [H] | 503.6 |
| H | 2-methylsulfonylfuran (CS(=O)(=O)c1ccco1) | CS(=O)(=O)c1c[c]co1 + [H] | 503.7 |
| cyclopropyl | CS(=O)(=O)c1ccc(C2CC2)o1 | CS(=O)(=O)c1c[c]c(C2CC2)o1 + [H] | 503.9 |
| hydroxymethyl | CS(=O)(=O)c1ccc(CO)o1 | CS(=O)(=O)c1c[c]c(CO)o1 + [H] | 504.0 |
| methylthio | CSc1ccc(S(C)(=O)=O)o1 | CSc1[c]cc(S(C)(=O)=O)o1 + [H] | 504.7 |
| dimethylamino | CN(C)c1ccc(S(C)(=O)=O)o1 | CN(C)c1[c]cc(S(C)(=O)=O)o1 + [H] | 504.7 |
| mercapto | CS(=O)(=O)c1ccc(S)o1 | CS(=O)(=O)c1c[c]c(S)o1 + [H] | 505.3 |
| benzyl | CS(=O)(=O)c1ccc(Cc2ccccc2)o1 | CS(=O)(=O)c1c[c]c(Cc2ccccc2)o1 + [H] | 505.3 |
| ethynyl | C#Cc1ccc(S(C)(=O)=O)o1 | C#Cc1[c]cc(S(C)(=O)=O)o1 + [H] | 505.8 |
| amino | CS(=O)(=O)c1ccc(N)o1 | CS(=O)(=O)c1c[c]c(N)o1 + [H] | 506.3 |
| methoxy | COc1ccc(S(C)(=O)=O)o1 | COc1[c]cc(S(C)(=O)=O)o1 + [H] | 506.7 |
| methoxycarbonyl | COC(=O)c1ccc(S(C)(=O)=O)o1 | COC(=O)c1[c]cc(S(C)(=O)=O)o1 + [H] | 507.4 |
| carboxy | CS(=O)(=O)c1ccc(C(=O)O)o1 | CS(=O)(=O)c1c[c]c(C(=O)O)o1 + [H] | 507.4 |
| formyl | CS(=O)(=O)c1ccc(C=O)o1 | CS(=O)(=O)c1c[c]c(C=O)o1 + [H] | 507.4 |
| acetoxy | CC(=O)Oc1ccc(S(C)(=O)=O)o1 | CC(=O)Oc1[c]cc(S(C)(=O)=O)o1 + [H] | 507.6 |
| cyano | CS(=O)(=O)c1ccc(C#N)o1 | CS(=O)(=O)c1c[c]c(C#N)o1 + [H] | 508.0 |
| acetyl | CC(=O)c1ccc(S(C)(=O)=O)o1 | CC(=O)c1[c]cc(S(C)(=O)=O)o1 + [H] | 508.2 |
| bromo | CS(=O)(=O)c1ccc(Br)o1 | CS(=O)(=O)c1c[c]c(Br)o1 + [H] | 508.2 |
| trifluoromethyl | CS(=O)(=O)c1ccc(C(F)(F)F)o1 | CS(=O)(=O)c1c[c]c(C(F)(F)F)o1 + [H] | 508.5 |
| chloro | CS(=O)(=O)c1ccc(Cl)o1 | CS(=O)(=O)c1c[c]c(Cl)o1 + [H] | 508.7 |
| carbamoyl | CS(=O)(=O)c1ccc(C(N)=O)o1 | CS(=O)(=O)c1c[c]c(C(N)=O)o1 + [H] | 509.4 |
| acetamido | CC(=O)Nc1ccc(S(C)(=O)=O)o1 | CC(=O)Nc1[c]cc(S(C)(=O)=O)o1 + [H] | 510.1 |
| methylsulfonyl | CS(=O)(=O)c1ccc(S(C)(=O)=O)o1 | CS(=O)(=O)c1[c]cc(S(C)(=O)=O)o1 + [H] | 510.7 |
| hydroxy | CS(=O)(=O)c1ccc(O)o1 | CS(=O)(=O)c1c[c]c(O)o1 + [H] | 510.7 |
| fluoro | CS(=O)(=O)c1ccc(F)o1 | CS(=O)(=O)c1c[c]c(F)o1 + [H] | 511.9 |
| nitro | CS(=O)(=O)c1ccc([N+](=O)[O-])o1 | CS(=O)(=O)c1c[c]c([N+](=O)[O-])o1 + [H] | 512.3 |

**Proton affinity**

| substituent | molecule | product | proton affinity (kJ/mol) |
| --- | --- | --- | --- |
| cyano | N#Cc1ccc(CN)cn1 | N#Cc1ccc(CN)c[nH+]1 | 899.7 |
| nitro | NCc1ccc([N+](=O)[O-])nc1 | NCc1ccc([N+](=O)[O-])[nH+]c1 | 900.7 |
| fluoro | NCc1ccc(F)nc1 | NCc1ccc(F)[nH+]c1 | 910.5 |
| trifluoromethyl | NCc1ccc(C(F)(F)F)nc1 | NCc1ccc(C(F)(F)F)[nH+]c1 | 913.8 |
| methylsulfonyl | CS(=O)(=O)c1ccc(CN)cn1 | CS(=O)(=O)c1ccc(CN)c[nH+]1 | 924.4 |
| chloro | NCc1ccc(Cl)nc1 | NCc1ccc(Cl)[nH+]c1 | 927.7 |
| bromo | NCc1ccc(Br)nc1 | NCc1ccc(Br)[nH+]c1 | 930.9 |
| formyl | NCc1ccc(C=O)nc1 | NCc1ccc(C=O)[nH+]c1 | 937.0 |
| carboxy | NCc1ccc(C(=O)O)nc1 | NCc1ccc(C(=O)O)[nH+]c1 | 938.3 |
| hydroxy | NCc1ccc(O)nc1 | NCc1ccc(O)[nH+]c1 | 938.6 |
| mercapto | NCc1ccc(S)nc1 | NCc1ccc(S)[nH+]c1 | 943.4 |
| carbamoyl | NCc1ccc(C(N)=O)nc1 | NCc1ccc(C(N)=O)[nH+]c1 | 944.6 |
| methoxy | COc1ccc(CN)cn1 | COc1ccc(CN)c[nH+]1 | 955.2 |
| H | 3-aminomethylpyridine (NCc1cccnc1) | NCc1ccc[nH+]c1 | 955.8 |
| acetyl | CC(=O)c1ccc(CN)cn1 | CC(=O)c1ccc(CN)c[nH+]1 | 955.8 |
| ethynyl | C#Cc1ccc(CN)cn1 | C#Cc1ccc(CN)c[nH+]1 | 956.0 |
| methylthio | CSc1ccc(CN)cn1 | CSc1ccc(CN)c[nH+]1 | 958.3 |
| acetoxy | CC(=O)Oc1ccc(CN)cn1 | CC(=O)Oc1ccc(CN)c[nH+]1 | 962.0 |
| amino | NCc1ccc(N)nc1 | NCc1ccc(N)[nH+]c1 | 964.8 |
| methoxycarbonyl | COC(=O)c1ccc(CN)cn1 | COC(=O)c1ccc(CN)c[nH+]1 | 967.4 |
| cyclopropyl | NCc1ccc(C2CC2)nc1 | NCc1ccc(C2CC2)[nH+]c1 | 969.1 |
| hydroxymethyl | NCc1ccc(CO)nc1 | NCc1ccc(CO)[nH+]c1 | 973.5 |
| ethyl | CCc1ccc(CN)cn1 | CCc1ccc(CN)c[nH+]1 | 974.1 |
| isopropyl | CC(C)c1ccc(CN)cn1 | CC(C)c1ccc(CN)c[nH+]1 | 975.9 |
| phenyl | NCc1ccc(-c2ccccc2)nc1 | NCc1ccc(-c2ccccc2)[nH+]c1 | 977.9 |
| acetamido | CC(=O)Nc1ccc(CN)cn1 | CC(=O)Nc1ccc(CN)c[nH+]1 | 979.8 |
| tert-butyl | CC(C)(C)c1ccc(CN)cn1 | CC(C)(C)c1ccc(CN)c[nH+]1 | 980.0 |
| dimethylamino | CN(C)c1ccc(CN)cn1 | CN(C)c1ccc(CN)c[nH+]1 | 989.1 |
| benzyl | NCc1ccc(Cc2ccccc2)nc1 | NCc1ccc(Cc2ccccc2)[nH+]c1 | 990.9 |
| aminomethyl | NCc1ccc(CN)nc1 | NCc1ccc(CN)[nH+]c1 | 1001.2 |